Computed bonds broken and formed (isolated molecules, 298.15 K, bond dissociation enthalpies in kcal/mol, ±0.5 kcal/mol)

C=CCOCC(F)(F)F + hydrogen sulfide (S) → C=CCOCS + fluoroform (FC(F)F); broken C-C in C=CCOCC(F)(F)F 94.9, S-H in hydrogen sulfide (S) 90.9; formed C-S in C=CCOCS 72.5, C-H in fluoroform (FC(F)F) 106.6; ΔH 185.8 - 179.1 = 6.7 kcal/mol